# Enthalpies of homolysis (calculated, isolated molecules, 298.15 K, ±0.5 kcal/mol)

## O=CCC=C[SiH3]

bond: radicals formed | enthalpy of homolysis (kcal/mol)
C-C: formyl radical, [CH]=O + [CH2]C=C[SiH3] | 67.7
C-H: O=C[CH]C=C[SiH3] + hydrogen atom, [H] | 80.0
C-H: O=[C]CC=C[SiH3] + hydrogen atom, [H] | 89.0
Si-H: O=CCC=C[SiH2] + hydrogen atom, [H] | 90.4
C-C: [CH2]C=O + [CH]=C[SiH3] | 90.7
C-Si: [CH]=CCC=O + [SiH3] | 97.3
C-H: O=CCC=[C][SiH3] + hydrogen atom, [H] | 103.4
C-H: O=CC[C]=C[SiH3] + hydrogen atom, [H] | 106.7

## C#CC(O)C=CC#CC

C-O: C#C[CH]C=CC#CC + hydroxyl radical, [OH] | 67.9
C-H: C#C[C](O)C=CC#CC + hydrogen atom, [H] | 69.4
C-C: C#C[CH]O + [CH]=CC#CC | 87.2
C-H: C#CC(O)C=CC#C[CH2] + hydrogen atom, [H] | 87.8
C-C: [C]#C + CC#CC=C[CH]O | 99.9
C-H: C#CC(O)C=[C]C#CC + hydrogen atom, [H] | 101.5
O-H: C#CC([O])C=CC#CC + hydrogen atom, [H] | 108.0
C-H: C#CC(O)[C]=CC#CC + hydrogen atom, [H] | 112.2
C-C: [C]#CC=CC(O)C#C + methyl radical, [CH3] | 124.2
C-H: [C]#CC(O)C=CC#CC + hydrogen atom, [H] | 133.2
C-C: [CH]=CC(O)C#C + [C]#CC | 138.5

## C#CC(O)C=CCl

C-O: C#C[CH]C=CCl + hydroxyl radical, [OH] | 69.8
C-H: C#C[C](O)C=CCl + hydrogen atom, [H] | 72.4
C-C: C#C[CH]O + [CH]=CCl | 85.7
C-Cl: [CH]=CC(O)C#C + chlorine atom, [Cl] | 95.2
C-C: [C]#C + O[CH]C=CCl | 102.7
O-H: C#CC([O])C=CCl + hydrogen atom, [H] | 108.1
C-H: C#CC(O)C=[C]Cl + hydrogen atom, [H] | 109.7
C-H: C#CC(O)[C]=CCl + hydrogen atom, [H] | 111.9
C-H: [C]#CC(O)C=CCl + hydrogen atom, [H] | 133.4

## C#CC(O)C=CN(C)C

C-O: C#C[CH]C=CN(C)C + hydroxyl radical, [OH] | 69.6
C-N: C#CC(O)C=C[N]C + methyl radical, [CH3] | 70.1
C-H: C#C[C](O)C=CN(C)C + hydrogen atom, [H] | 72.1
C-C: C#C[CH]O + [CH]=CN(C)C | 87.1
C-H: C#CC(O)C=CN([CH2])C + hydrogen atom, [H] | 91.1
C-N: [CH]=CC(O)C#C + C[N]C | 97.3
C-C: [C]#C + CN(C)C=C[CH]O | 102.6
O-H: C#CC([O])C=CN(C)C + hydrogen atom, [H] | 104.6
C-H: C#CC(O)C=[C]N(C)C + hydrogen atom, [H] | 106.7
C-H: C#CC(O)[C]=CN(C)C + hydrogen atom, [H] | 111.9
C-H: [C]#CC(O)C=CN(C)C + hydrogen atom, [H] | 132.6

## C#CC=CC(O)C(F)F

C-C: C#CC=C[CH]O + F[CH]F | 72.5
C-H: C#CC=C[C](O)C(F)F + hydrogen atom, [H] | 77.7
C-O: C#CC=C[CH]C(F)F + hydroxyl radical, [OH] | 79.5
C-C: [CH]=CC#C + O[CH]C(F)F | 100.9
C-H: C#C[C]=CC(O)C(F)F + hydrogen atom, [H] | 102.5
C-H: C#CC=CC(O)[C](F)F + hydrogen atom, [H] | 103.8
O-H: C#CC=CC([O])C(F)F + hydrogen atom, [H] | 109.5
C-H: C#CC=[C]C(O)C(F)F + hydrogen atom, [H] | 113.4
C-F: C#CC=CC(O)[CH]F + fluorine atom, [F] | 122.5
C-H: [C]#CC=CC(O)C(F)F + hydrogen atom, [H] | 131.5
C-C: [C]#C + [CH]=CC(O)C(F)F | 139.1

## C#CC=CC(O)C=O

C-C: C#CC=C[CH]O + formyl radical, [CH]=O | 62.3
C-H: C#CC=C[C](O)C=O + hydrogen atom, [H] | 66.4
C-O: C#CC=C[CH]C=O + hydroxyl radical, [OH] | 74.0
C-C: [CH]=CC#C + O=C[CH]O | 83.8
C-H: C#CC=CC(O)[C]=O + hydrogen atom, [H] | 92.6
C-H: C#C[C]=CC(O)C=O + hydrogen atom, [H] | 102.5
O-H: C#CC=CC([O])C=O + hydrogen atom, [H] | 109.1
C-H: C#CC=[C]C(O)C=O + hydrogen atom, [H] | 112.6
C-H: [C]#CC=CC(O)C=O + hydrogen atom, [H] | 130.7
C-C: [C]#C + [CH]=CC(O)C=O | 139.1

## C#CCC(O)C=CN

C-C: C#C[CH2] + NC=C[CH]O | 61.7
C-H: C#CC[C](O)C=CN + hydrogen atom, [H] | 80.8
C-O: C#CC[CH]C=CN + hydroxyl radical, [OH] | 82.9
N-H: C#CCC(O)C=C[NH] + hydrogen atom, [H] | 88.3
C-H: C#C[CH]C(O)C=CN + hydrogen atom, [H] | 91.0
C-C: C#CC[CH]O + [CH]=CN | 100.8
C-N: [CH]=CC(O)CC#C + amino radical, [NH2] | 104.1
O-H: C#CCC([O])C=CN + hydrogen atom, [H] | 106.6
C-H: C#CCC(O)C=[C]N + hydrogen atom, [H] | 108.0
C-H: C#CCC(O)[C]=CN + hydrogen atom, [H] | 112.8
C-C: [C]#C + [CH2]C(O)C=CN | 126.6
C-H: [C]#CCC(O)C=CN + hydrogen atom, [H] | 133.0

## C#CCC=CC(O)C=C

C-O: C#CCC=C[CH]C=C + hydroxyl radical, [OH] | 73.3
C-H: C#CCC=C[C](O)C=C + hydrogen atom, [H] | 73.5
C-H: C#C[CH]C=CC(O)C=C + hydrogen atom, [H] | 78.8
C-C: C#CCC=C[CH]O + vinyl radical, [CH]=C | 82.6
C-C: [CH]=CCC#C + C=C[CH]O | 82.9
C-C: C#C[CH2] + [CH]=CC(O)C=C | 90.4
O-H: C#CCC=CC([O])C=C + hydrogen atom, [H] | 107.4
C-H: C#CCC=CC(O)[C]=C + hydrogen atom, [H] | 109.9
C-C: [C]#C + [CH2]C=CC(O)C=C | 110.5
C-H: C#CC[C]=CC(O)C=C + hydrogen atom, [H] | 110.5
C-H: C#CCC=[C]C(O)C=C + hydrogen atom, [H] | 111.2
C-H: [CH]=CC(O)C=CCC#C + hydrogen atom, [H] | 111.2
C-H: [C]#CCC=CC(O)C=C + hydrogen atom, [H] | 133.3